# Reaction enthalpies from bond strengths (calculated, isolated molecules, 298.15 K, bond dissociation enthalpies in kcal/mol, ±0.6 kcal/mol)

N#Cc1ccc2nc(C(=O)O)[nH]c2c1 + OO (hydrogen peroxide) → O=C(O)c1nc2ccc(O)cc2[nH]1 + N#CO: ΔH -45.7 kcal/mol
  broken: C-C in N#Cc1ccc2nc(C(=O)O)[nH]c2c1 133.3, O-O in OO (hydrogen peroxide) 50.1
  formed: C-O in O=C(O)c1nc2ccc(O)cc2[nH]1 111.5, C-O in N#CO 117.6